**Conformers of C=C[C@@H](CF)C[C@H](C=C)c1ccc([N+](=O)[O-])cc1 (calculated, gas phase, atoms numbered as in the SMILES, hydrogens last, ±0.004 eV)**

conformer  shape                                                                                     relative energy (eV)
1          C1-C2-C3-C4 115°; C2-C3-C4-F5 -179°; C2-C3-C6-C7 63°; C3-C6-C7-C8 180°; C6-C7-C8-C9 115°  0.000
2          C1-C2-C3-C4 116°; C2-C3-C4-F5 62°; C2-C3-C6-C7 60°; C3-C6-C7-C8 -180°; C6-C7-C8-C9 115°   0.016
3          C1-C2-C3-C4 113°; C2-C3-C4-F5 -63°; C2-C3-C6-C7 63°; C3-C6-C7-C8 -176°; C6-C7-C8-C9 -4°   0.034
4          C1-C2-C3-C4 122°; C2-C3-C4-F5 68°; C2-C3-C6-C7 180°; C3-C6-C7-C8 -57°; C6-C7-C8-C9 124°   0.067
5          C1-C2-C3-C4 -15°; C2-C3-C4-F5 -173°; C2-C3-C6-C7 59°; C3-C6-C7-C8 178°; C6-C7-C8-C9 115°  0.088